# Calculated electron affinities of radicals (isolated molecules, 298.15 K, ±2 kJ/mol)

| radical | anion | electron affinity (kJ/mol) |
| --- | --- | --- |
| [CH2]C(=O)NC1CC(C#N)CO1 | [CH2-]C(=O)NC1CC(C#N)CO1 | 203.1 |
| CC(=O)[N]C1CC(C#N)CO1 | CC(=O)[N-]C1CC(C#N)CO1 | 321.3 |
| CC(=O)NC1C[C](C#N)CO1 | CC(=O)NC1C[C-](C#N)CO1 | 197.2 |